Calculated bond dissociation enthalpy by substituent (isolated molecules, 298.15 K, ±0.6 kcal/mol)

| substituent | molecule | product | bond dissociation enthalpy (kcal/mol) |
| --- | --- | --- | --- |
| bromo | BrCCCCCc1ccccc1 | BrC[CH]CCCc1ccccc1 + [H] | 95.7 |
| mercapto | SCCCCCc1ccccc1 | SC[CH]CCCc1ccccc1 + [H] | 97.0 |
| phenyl | c1ccc(CCCCCc2ccccc2)cc1 | [CH](CCCc1ccccc1)Cc1ccccc1 + [H] | 97.0 |
| hydroxymethyl | OCCCCCCc1ccccc1 | OCC[CH]CCCc1ccccc1 + [H] | 97.3 |
| benzyl | c1ccc(CCCCCCc2ccccc2)cc1 | [CH](CCCc1ccccc1)CCc1ccccc1 + [H] | 97.3 |
| tert-butyl | CC(C)(C)CCCCCc1ccccc1 | CC(C)(C)C[CH]CCCc1ccccc1 + [H] | 97.4 |
| methylsulfonyl | CS(=O)(=O)CCCCCc1ccccc1 | CS(=O)(=O)C[CH]CCCc1ccccc1 + [H] | 97.4 |
| acetamido | CC(=O)NCCCCCc1ccccc1 | CC(=O)NC[CH]CCCc1ccccc1 + [H] | 97.4 |
| methylthio | CSCCCCCc1ccccc1 | CSC[CH]CCCc1ccccc1 + [H] | 97.5 |
| chloro | ClCCCCCc1ccccc1 | ClC[CH]CCCc1ccccc1 + [H] | 97.8 |
| isopropyl | CC(C)CCCCCc1ccccc1 | CC(C)C[CH]CCCc1ccccc1 + [H] | 97.9 |
| dimethylamino | CN(C)CCCCCc1ccccc1 | CN(C)C[CH]CCCc1ccccc1 + [H] | 98.4 |
| aminomethyl | NCCCCCCc1ccccc1 | NCC[CH]CCCc1ccccc1 + [H] | 98.4 |
| cyclopropyl | c1ccc(CCCCCC2CC2)cc1 | [CH](CCCc1ccccc1)CC1CC1 + [H] | 98.5 |
| nitro | O=[N+]([O-])CCCCCc1ccccc1 | O=[N+]([O-])C[CH]CCCc1ccccc1 + [H] | 98.6 |
| acetyl | CC(=O)CCCCCc1ccccc1 | CC(=O)C[CH]CCCc1ccccc1 + [H] | 98.6 |
| ethyl | CCCCCCCc1ccccc1 | CCC[CH]CCCc1ccccc1 + [H] | 98.8 |
| trifluoromethyl | FC(F)(F)CCCCCc1ccccc1 | FC(F)(F)C[CH]CCCc1ccccc1 + [H] | 98.8 |
| formyl | O=CCCCCCc1ccccc1 | O=CC[CH]CCCc1ccccc1 + [H] | 98.8 |
| methoxycarbonyl | COC(=O)CCCCCc1ccccc1 | COC(=O)C[CH]CCCc1ccccc1 + [H] | 99.0 |
| vinyl | C=CCCCCCc1ccccc1 | C=CC[CH]CCCc1ccccc1 + [H] | 99.0 |
| acetoxy | CC(=O)OCCCCCc1ccccc1 | CC(=O)OC[CH]CCCc1ccccc1 + [H] | 99.1 |
| carboxy | O=C(O)CCCCCc1ccccc1 | O=C(O)C[CH]CCCc1ccccc1 + [H] | 99.4 |
| carbamoyl | NC(=O)CCCCCc1ccccc1 | NC(=O)C[CH]CCCc1ccccc1 + [H] | 99.4 |
| cyano | N#CCCCCCc1ccccc1 | N#CC[CH]CCCc1ccccc1 + [H] | 99.8 |
| fluoro | FCCCCCc1ccccc1 | FC[CH]CCCc1ccccc1 + [H] | 99.8 |
| methoxy | COCCCCCc1ccccc1 | COC[CH]CCCc1ccccc1 + [H] | 99.9 |
| ethynyl | C#CCCCCCc1ccccc1 | C#CC[CH]CCCc1ccccc1 + [H] | 100.3 |